**Enthalpies of homolysis (calculated, isolated molecules, 298.15 K, ±0.02 eV)**

FC1CCC1c1ccncc1

bond	radicals formed	enthalpy of homolysis (eV)
C-F	fluorine atom, [F] + [CH]1CCC1c1ccncc1	5.065
C-H	FC1CCC1c1[c]cncc1 + hydrogen atom, [H]	4.894
C-H	FC1CCC1c1c[c]ncc1 + hydrogen atom, [H]	4.647
C-C	FC1[CH]CC1 + [c]1ccncc1	4.548
C-H	FC1[CH]CC1c1ccncc1 + hydrogen atom, [H]	4.420
C-H	FC1C[CH]C1c1ccncc1 + hydrogen atom, [H]	4.394
C-H	F[C]1CCC1c1ccncc1 + hydrogen atom, [H]	4.354
C-H	FC1CC[C]1c1ccncc1 + hydrogen atom, [H]	3.865

FCC1CCC1C1CC1

bond	radicals formed	enthalpy of homolysis (eV)
C-F	fluorine atom, [F] + [CH2]C1CCC1C1CC1	4.867
C-H	FCC1CCC1C1[CH]C1 + hydrogen atom, [H]	4.716
C-H	FCC1CCC1[C]1CC1 + hydrogen atom, [H]	4.597
C-H	FCC1[CH]CC1C1CC1 + hydrogen atom, [H]	4.380
C-H	FCC1C[CH]C1C1CC1 + hydrogen atom, [H]	4.371
C-C	FCC1[CH]CC1 + [CH]1CC1	4.362
C-H	FC[C]1CCC1C1CC1 + hydrogen atom, [H]	4.324
C-H	F[CH]C1CCC1C1CC1 + hydrogen atom, [H]	4.262
C-H	FCC1CC[C]1C1CC1 + hydrogen atom, [H]	4.217
C-C	[CH2]F + [CH]1CCC1C1CC1	4.074

FCC1CCC1CCl

bond	radicals formed	enthalpy of homolysis (eV)
C-F	fluorine atom, [F] + [CH2]C1CCC1CCl	4.870
C-H	FCC1[CH]CC1CCl + hydrogen atom, [H]	4.370
C-H	FCC1C[CH]C1CCl + hydrogen atom, [H]	4.355
C-H	FC[C]1CCC1CCl + hydrogen atom, [H]	4.333
C-H	F[CH]C1CCC1CCl + hydrogen atom, [H]	4.278
C-H	FCC1CC[C]1CCl + hydrogen atom, [H]	4.252
C-H	FCC1CCC1[CH]Cl + hydrogen atom, [H]	4.172
C-C	[CH2]F + ClCC1[CH]CC1	4.058
C-C	FCC1[CH]CC1 + [CH2]Cl	3.942
C-Cl	[CH2]C1CCC1CF + chlorine atom, [Cl]	3.660

Fc1ccc(C2CCC2C2CC2)cc1

bond	radicals formed	enthalpy of homolysis (eV)
C-F	fluorine atom, [F] + [c]1ccc(C2CCC2C2CC2)cc1	5.492
C-H	Fc1[c]cc(C2CCC2C2CC2)cc1 + hydrogen atom, [H]	4.980
C-H	Fc1c[c]c(C2CCC2C2CC2)cc1 + hydrogen atom, [H]	4.895
C-H	Fc1ccc(C2CCC2C2[CH]C2)cc1 + hydrogen atom, [H]	4.717
C-C	Fc1cc[c]cc1 + [CH]1CCC1C1CC1	4.590
C-H	Fc1ccc(C2CCC2[C]2CC2)cc1 + hydrogen atom, [H]	4.576
C-H	Fc1ccc(C2C[CH]C2C2CC2)cc1 + hydrogen atom, [H]	4.372
C-C	Fc1ccc(C2[CH]CC2)cc1 + [CH]1CC1	4.361
C-H	Fc1ccc(C2[CH]CC2C2CC2)cc1 + hydrogen atom, [H]	4.351
C-H	Fc1ccc(C2CC[C]2C2CC2)cc1 + hydrogen atom, [H]	4.186
C-H	Fc1ccc([C]2CCC2C2CC2)cc1 + hydrogen atom, [H]	3.789